Computed conformers of O=C[C@@H]1CCC(=O)[C@@H](C=O)C1 (isolated molecules, atoms numbered as in the SMILES, hydrogens last, from a machine-learned potential, ±0.1 kcal/mol)

conformer  shape                                 ΔE (kcal/mol)
1          O1-C2-C3-C4 2°; C6-C8-C9-O10 125°     0.00
2          O1-C2-C3-C4 -2°; C6-C8-C9-O10 129°    0.01
3          O1-C2-C3-C4 128°; C6-C8-C9-O10 -127°  1.31
4          O1-C2-C3-C4 -110°; C6-C8-C9-O10 126°  1.38
5          O1-C2-C3-C4 -129°; C6-C8-C9-O10 2°    1.91